**Electron affinities of radicals, calculated (isolated molecules, 298.15 K, from a machine-learned potential, ±2 kJ/mol)**

{"radical": "N#C[CH]Oc1cccc(Cc2ccco2)c1", "anion": "N#C[CH-]Oc1cccc(Cc2ccco2)c1", "electron_affinity_kj_per_mol": 173}
{"radical": "[O]C1CCC([N+](=O)[O-])C(C2CC2)C1", "anion": "O=[N+]([O-])C1CCC([O-])CC1C1CC1", "electron_affinity_kj_per_mol": 231}
{"radical": "C=CC(O)C(O)C[CH]C(C)=O", "anion": "C=CC(O)C(O)C[CH-]C(C)=O", "electron_affinity_kj_per_mol": 240}
{"radical": "COC(=O)N1CC(C(F)(F)F)[CH]C1=O", "anion": "COC(=O)N1CC(C(F)(F)F)[CH-]C1=O", "electron_affinity_kj_per_mol": 240}
{"radical": "[CH2]S(=O)(=O)c1cccnc1C1CC1", "anion": "[CH2-]S(=O)(=O)c1cccnc1C1CC1", "electron_affinity_kj_per_mol": 247}
{"radical": "[CH2]C(=O)CCC(O)C(O)C=C", "anion": "C=CC(O)C(O)CCC([CH2-])=O", "electron_affinity_kj_per_mol": 261}
{"radical": "C=CC(O)C([O])CCC(C)=O", "anion": "C=CC(O)C([O-])CCC(C)=O", "electron_affinity_kj_per_mol": 265}
{"radical": "C=CC([O])C(O)CCC(C)=O", "anion": "C=CC([O-])C(O)CCC(C)=O", "electron_affinity_kj_per_mol": 272}
{"radical": "CSC(C)([O])C#N", "anion": "CSC(C)([O-])C#N", "electron_affinity_kj_per_mol": 314}